Electron affinities of radicals, calculated (gas phase, 298.15 K, from a machine-learned potential, ±0.4 kcal/mol)

radical	anion	electron affinity (kcal/mol)
[S]CSCCl	[S-]CSCCl	61.3